Geometry, calculated (isolated molecules, Å, at the energy minimum):

**CSc1ccc2ccc(-c3ccccc3)nc2c1, C16H13NS**

31
CSc1ccc2ccc(-c3ccccc3)nc2c1
C 1.9048 4.5157 1.3587
S 3.2323 3.9342 0.3014
C 2.6440 2.3639 -0.2113
C 3.5028 1.6525 -1.0953
C 3.1474 0.4201 -1.5652
C 1.9188 -0.1715 -1.1811
C 1.4833 -1.4307 -1.6413
C 0.2779 -1.9208 -1.2198
C -0.5091 -1.1540 -0.3201
C -1.8208 -1.6551 0.1575
C -2.7620 -0.7535 0.6628
C -3.9988 -1.1997 1.1063
C -4.3151 -2.5544 1.0587
C -3.3824 -3.4596 0.5671
C -2.1446 -3.0132 0.1188
N -0.1290 0.0323 0.1177
C 1.0643 0.5311 -0.3000
C 1.4489 1.8091 0.1780
H 1.7695 3.8593 2.2151
H 0.9746 4.6071 0.8028
H 2.2117 5.4987 1.7068
H 4.4403 2.1027 -1.3932
H 3.8018 -0.1162 -2.2401
H 2.1005 -1.9914 -2.3315
H -0.0844 -2.8692 -1.5852
H -2.5044 0.2944 0.6992
H -4.7191 -0.4900 1.4878
H -5.2787 -2.9006 1.4039
H -3.6145 -4.5148 0.5354
H -1.4258 -3.7355 -0.2410
H 0.7656 2.3091 0.8470

Rotational constants (GHz): 0.890, 0.181, 0.151

**CSc1cnsn1, C3H4N2S2**

11
CSc1cnsn1
C 0.2921 0.1803 2.0920
S 0.2859 -1.1473 0.8794
C -0.0524 -0.2277 -0.5617
C -0.1760 -0.8288 -1.8527
N -0.4318 0.0324 -2.8134
S -0.5108 1.5079 -2.1254
N -0.2183 1.0811 -0.5732
H 1.0707 0.9003 1.8600
H -0.6737 0.6758 2.1138
H 0.4923 -0.2922 3.0498
H -0.0780 -1.8818 -2.0687

Rotational constants (GHz): 4.956, 1.243, 1.000

**C#Cc1cccc(NC(=O)COC(C)=O)c1, C12H11NO3**

27
C#Cc1cccc(NC(=O)COC(C)=O)c1
C -4.4660 0.9287 -2.4815
C -3.6406 1.1433 -1.6273
C -2.6676 1.4068 -0.6114
C -2.7159 2.5968 0.1219
C -1.7641 2.8311 1.1017
C -0.7601 1.9072 1.3758
C -0.7142 0.7205 0.6430
N 0.2577 -0.2742 0.8394
C 1.2830 -0.2847 1.7336
O 1.5071 0.5715 2.5678
C 2.1726 -1.5208 1.6319
O 2.9448 -1.5457 0.4197
C 2.3772 -2.1180 -0.6525
C 3.3362 -2.1869 -1.7984
O 1.2371 -2.5208 -0.6689
C -1.6660 0.4749 -0.3471
H -5.1911 0.7405 -3.2336
H -3.4932 3.3176 -0.0831
H -1.7983 3.7494 1.6702
H -0.0266 2.0932 2.1409
H 0.2035 -1.0844 0.2371
H 1.5834 -2.4338 1.7051
H 2.8966 -1.4596 2.4352
H 4.1633 -2.8431 -1.5355
H 2.8252 -2.5655 -2.6757
H 3.7469 -1.1989 -1.9920
H -1.6308 -0.4449 -0.9161

Rotational constants (GHz): 0.856, 0.290, 0.228

**F[C@H](COC(F)(F)F)C(F)(F)F, C4H3F7O**

15
F[C@H](COC(F)(F)F)C(F)(F)F
F -0.3898 0.2995 -2.0492
C -0.6003 -0.4568 -0.9266
C 0.2408 0.0630 0.2101
O -0.3504 1.3039 0.5969
C 0.3125 1.9650 1.5595
F 0.4291 1.2420 2.6786
F -0.3547 3.0653 1.8370
F 1.5507 2.2974 1.1869
C -0.2458 -1.8971 -1.2636
F -0.5400 -2.6879 -0.2269
F 1.0525 -2.0339 -1.5294
F -0.9308 -2.3215 -2.3167
H -1.6594 -0.4191 -0.6728
H 1.2641 0.2175 -0.1279
H 0.2216 -0.6372 1.0441

Rotational constants (GHz): 2.029, 0.414, 0.393

**C[S@](=O)[C@H](O)/C=C/C(=O)CN, C6H11NO3S**

22
C[S@](=O)[C@H](O)/C=C/C(=O)CN
C 1.7821 -2.0978 -0.7671
S 2.5824 -1.8179 0.8115
O 2.4776 -3.1063 1.5589
C 1.2079 -0.8488 1.6227
O 0.1932 -1.7534 1.8910
C 0.7604 0.2878 0.7885
C -0.4857 0.4262 0.3295
C -0.8558 1.5973 -0.5086
O -0.0353 2.4024 -0.8996
C -2.3299 1.7266 -0.8467
N -2.7024 2.8733 -1.6414
H 1.8001 -1.1798 -1.3506
H 2.3645 -2.8719 -1.2602
H 0.7629 -2.4354 -0.5919
H 1.6943 -0.4905 2.5378
H 0.6450 -2.5845 2.1279
H 1.4979 1.0448 0.5434
H -1.2471 -0.2999 0.5823
H -2.6318 0.8074 -1.3564
H -2.8852 1.7312 0.0951
H -2.4214 3.7189 -1.1619
H -2.1736 2.8704 -2.5040

Rotational constants (GHz): 2.548, 0.373, 0.359

**C[S@](=O)[C@@H](O)/C=C/C(=O)CN, C6H11NO3S**

22
C[S@](=O)[C@@H](O)/C=C/C(=O)CN
C -2.4049 -2.2654 -2.5927
S -2.1100 -0.8275 -1.5622
O -1.5969 0.2338 -2.4790
C -0.5085 -1.4453 -0.8140
O 0.4453 -1.3027 -1.8079
C -0.2610 -0.6477 0.4208
C 0.7140 0.2544 0.5370
C 0.8728 1.0430 1.7882
O 0.1953 0.8423 2.7749
C 1.9364 2.1258 1.7546
N 2.0826 2.9098 2.9588
H -2.6972 -3.1019 -1.9599
H -3.2159 -2.0052 -3.2676
H -1.4965 -2.4844 -3.1495
H -0.6497 -2.5020 -0.5799
H 0.1590 -0.5272 -2.3316
H -0.9365 -0.8020 1.2558
H 1.4021 0.4300 -0.2798
H 1.7126 2.7818 0.9091
H 2.8872 1.6455 1.5071
H 1.1996 3.3522 3.1795
H 2.2702 2.2927 3.7386

Rotational constants (GHz): 2.542, 0.361, 0.358